## Dissociation curves, calculated (gas phase, molecules kept rigid in the shapes that they have in contact, zero with the same shapes far apart, ±0.1 kcal/mol)

### Br/C=C/C1CC1 and ethanol (CCO), Br···H

{"distance_angstrom": 2.60, "interaction_energy_kcal_per_mol": -3.6}
{"distance_angstrom": 2.80, "interaction_energy_kcal_per_mol": -4.6}
{"distance_angstrom": 3.00, "interaction_energy_kcal_per_mol": -4.8}
{"distance_angstrom": 3.20, "interaction_energy_kcal_per_mol": -4.6}
{"distance_angstrom": 3.40, "interaction_energy_kcal_per_mol": -4.2}
{"distance_angstrom": 3.70, "interaction_energy_kcal_per_mol": -3.5}
{"distance_angstrom": 4.00, "interaction_energy_kcal_per_mol": -2.8}
{"distance_angstrom": 4.50, "interaction_energy_kcal_per_mol": -1.7}
{"distance_angstrom": 5.00, "interaction_energy_kcal_per_mol": -1.1}
{"distance_angstrom": 6.00, "interaction_energy_kcal_per_mol": -0.5}
{"distance_angstrom": 7.00, "interaction_energy_kcal_per_mol": -0.2}
{"distance_angstrom": 9.00, "interaction_energy_kcal_per_mol": -0.1}

### C[C@@H](F)Cl and OC=O, Cl···H

{"distance_angstrom": 1.94, "interaction_energy_kcal_per_mol": -1.9}
{"distance_angstrom": 2.14, "interaction_energy_kcal_per_mol": -5.5}
{"distance_angstrom": 2.34, "interaction_energy_kcal_per_mol": -6.3}
{"distance_angstrom": 2.54, "interaction_energy_kcal_per_mol": -5.9}
{"distance_angstrom": 2.74, "interaction_energy_kcal_per_mol": -5.0}
{"distance_angstrom": 3.04, "interaction_energy_kcal_per_mol": -3.8}
{"distance_angstrom": 3.34, "interaction_energy_kcal_per_mol": -2.8}
{"distance_angstrom": 3.84, "interaction_energy_kcal_per_mol": -1.7}
{"distance_angstrom": 4.34, "interaction_energy_kcal_per_mol": -1.1}
{"distance_angstrom": 5.34, "interaction_energy_kcal_per_mol": -0.5}
{"distance_angstrom": 6.34, "interaction_energy_kcal_per_mol": -0.2}
{"distance_angstrom": 8.34, "interaction_energy_kcal_per_mol": -0.1}

### ethane (CC) and acetic acid (CC(=O)O), C···H

{"distance_angstrom": 2.10, "interaction_energy_kcal_per_mol": -0.5}
{"distance_angstrom": 2.30, "interaction_energy_kcal_per_mol": -1.8}
{"distance_angstrom": 2.50, "interaction_energy_kcal_per_mol": -2.1}
{"distance_angstrom": 2.70, "interaction_energy_kcal_per_mol": -2.0}
{"distance_angstrom": 2.90, "interaction_energy_kcal_per_mol": -1.7}
{"distance_angstrom": 3.20, "interaction_energy_kcal_per_mol": -1.2}
{"distance_angstrom": 3.50, "interaction_energy_kcal_per_mol": -0.8}
{"distance_angstrom": 4.00, "interaction_energy_kcal_per_mol": -0.5}
{"distance_angstrom": 4.50, "interaction_energy_kcal_per_mol": -0.3}
{"distance_angstrom": 5.50, "interaction_energy_kcal_per_mol": -0.1}
{"distance_angstrom": 6.50, "interaction_energy_kcal_per_mol": 0.0}
{"distance_angstrom": 8.50, "interaction_energy_kcal_per_mol": 0.0}

### CC=C=CBr and formamide (NC=O), Br···H

{"distance_angstrom": 2.43, "interaction_energy_kcal_per_mol": -3.9}
{"distance_angstrom": 2.63, "interaction_energy_kcal_per_mol": -5.4}
{"distance_angstrom": 2.83, "interaction_energy_kcal_per_mol": -5.8}
{"distance_angstrom": 3.03, "interaction_energy_kcal_per_mol": -5.6}
{"distance_angstrom": 3.23, "interaction_energy_kcal_per_mol": -5.1}
{"distance_angstrom": 3.53, "interaction_energy_kcal_per_mol": -4.2}
{"distance_angstrom": 3.83, "interaction_energy_kcal_per_mol": -3.3}
{"distance_angstrom": 4.33, "interaction_energy_kcal_per_mol": -2.2}
{"distance_angstrom": 4.83, "interaction_energy_kcal_per_mol": -1.5}
{"distance_angstrom": 5.83, "interaction_energy_kcal_per_mol": -0.7}
{"distance_angstrom": 6.83, "interaction_energy_kcal_per_mol": -0.4}
{"distance_angstrom": 8.83, "interaction_energy_kcal_per_mol": -0.1}

### C[C@@H](O)N(C)C and methyl formate (COC=O), N···C

{"distance_angstrom": 2.54, "interaction_energy_kcal_per_mol": -3.4}
{"distance_angstrom": 2.74, "interaction_energy_kcal_per_mol": -6.7}
{"distance_angstrom": 2.94, "interaction_energy_kcal_per_mol": -7.4}
{"distance_angstrom": 3.14, "interaction_energy_kcal_per_mol": -7.0}
{"distance_angstrom": 3.34, "interaction_energy_kcal_per_mol": -6.1}
{"distance_angstrom": 3.64, "interaction_energy_kcal_per_mol": -4.6}
{"distance_angstrom": 3.94, "interaction_energy_kcal_per_mol": -3.3}
{"distance_angstrom": 4.44, "interaction_energy_kcal_per_mol": -1.9}
{"distance_angstrom": 4.94, "interaction_energy_kcal_per_mol": -1.1}
{"distance_angstrom": 5.94, "interaction_energy_kcal_per_mol": -0.4}
{"distance_angstrom": 6.94, "interaction_energy_kcal_per_mol": -0.2}
{"distance_angstrom": 8.94, "interaction_energy_kcal_per_mol": -0.1}

### Oc1cncs1 and ethylene (C=C), H···C

{"distance_angstrom": 1.94, "interaction_energy_kcal_per_mol": -2.4}
{"distance_angstrom": 2.14, "interaction_energy_kcal_per_mol": -4.3}
{"distance_angstrom": 2.34, "interaction_energy_kcal_per_mol": -4.7}
{"distance_angstrom": 2.54, "interaction_energy_kcal_per_mol": -4.5}
{"distance_angstrom": 2.74, "interaction_energy_kcal_per_mol": -3.9}
{"distance_angstrom": 3.04, "interaction_energy_kcal_per_mol": -3.1}
{"distance_angstrom": 3.34, "interaction_energy_kcal_per_mol": -2.3}
{"distance_angstrom": 3.84, "interaction_energy_kcal_per_mol": -1.4}
{"distance_angstrom": 4.34, "interaction_energy_kcal_per_mol": -0.9}
{"distance_angstrom": 5.34, "interaction_energy_kcal_per_mol": -0.4}
{"distance_angstrom": 6.34, "interaction_energy_kcal_per_mol": -0.2}
{"distance_angstrom": 8.34, "interaction_energy_kcal_per_mol": -0.1}